Enthalpies of isomers of C7H16N2 (computed, isolated molecules, 298.15 K, from a machine-learned potential, ±0.008 eV):

| isomer | ΔH relative to the lowest isomer listed (eV) |
| --- | --- |
| C[C@@H]1CC[C@]1(N)N(C)C | 0.000 |
| C[C@@H]1CC[C@@]1(N)N(C)C | 0.006 |